# Tautomers, calculated (isolated molecules, 298.15 K, ±1.5 to 3 kJ/mol)

{"tautomer_a": "CCCC(O)C=C(O)O", "tautomer_b": "CCCC(O)CC(=O)O", "delta_h_a_to_b_kj_per_mol": -101, "delta_g_a_to_b_kj_per_mol": -103, "b_at_equilibrium": ">99"}
{"tautomer_a": "CCC(=C=O)C(=N)O", "tautomer_b": "CCC(=C=O)C(N)=O", "delta_h_a_to_b_kj_per_mol": -47, "delta_g_a_to_b_kj_per_mol": -49, "b_at_equilibrium": ">99"}
{"tautomer_a": "C=C(O)N=c1ccc2ccc(C=O)cc2[nH]1", "tautomer_b": "CC(=O)Nc1ccc2ccc(C=O)cc2n1", "delta_h_a_to_b_kj_per_mol": -121, "delta_g_a_to_b_kj_per_mol": -124, "b_at_equilibrium": ">99"}
{"tautomer_a": "C=C(O)Nc1ccc2ccc(C=O)cc2n1", "tautomer_b": "CC(=O)Nc1ccc2ccc(C=O)cc2n1", "delta_h_a_to_b_kj_per_mol": -85, "delta_g_a_to_b_kj_per_mol": -89, "b_at_equilibrium": ">99"}
{"tautomer_a": "CC(O)=Nc1ccc2ccc(C=O)cc2n1", "tautomer_b": "CC(=O)Nc1ccc2ccc(C=O)cc2n1", "delta_h_a_to_b_kj_per_mol": -23, "delta_g_a_to_b_kj_per_mol": -26, "b_at_equilibrium": ">99"}
{"tautomer_a": "CC(=O)N=c1ccc2ccc(C=O)cc2[nH]1", "tautomer_b": "CC(=O)Nc1ccc2ccc(C=O)cc2n1", "delta_h_a_to_b_kj_per_mol": -24, "delta_g_a_to_b_kj_per_mol": -26, "b_at_equilibrium": ">99"}
{"tautomer_a": "CC(C)=C1NN=C(S)N1", "tautomer_b": "CC(C)c1n[nH]c(S)n1", "delta_h_a_to_b_kj_per_mol": -120, "delta_g_a_to_b_kj_per_mol": -115, "b_at_equilibrium": ">99"}
{"tautomer_a": "CC(C)c1nnc(S)[nH]1", "tautomer_b": "CC(C)c1n[nH]c(S)n1", "delta_h_a_to_b_kj_per_mol": -26, "delta_g_a_to_b_kj_per_mol": -25, "b_at_equilibrium": ">99"}
{"tautomer_a": "CC(C)c1nc(S)n[nH]1", "tautomer_b": "CC(C)c1n[nH]c(S)n1", "delta_h_a_to_b_kj_per_mol": 2, "delta_g_a_to_b_kj_per_mol": 0, "b_at_equilibrium": 45}
{"tautomer_a": "CC(C)c1n[nH]c(=S)[nH]1", "tautomer_b": "CC(C)c1n[nH]c(S)n1", "delta_h_a_to_b_kj_per_mol": 17, "delta_g_a_to_b_kj_per_mol": 13, "b_at_equilibrium": "<1"}
{"tautomer_a": "CC(C)(C)CC=NC=CO", "tautomer_b": "CC(C)(C)CC=NCC=O", "delta_h_a_to_b_kj_per_mol": 1, "delta_g_a_to_b_kj_per_mol": -2, "b_at_equilibrium": 69}
{"tautomer_a": "CP(C)NNC1=C(C(C)(C)Br)C(F)=NC1[N+](=O)[O-]", "tautomer_b": "CP(C)NNc1c([N+](=O)[O-])[nH]c(F)c1C(C)(C)Br", "delta_h_a_to_b_kj_per_mol": -1, "delta_g_a_to_b_kj_per_mol": 0, "b_at_equilibrium": 51}
{"tautomer_a": "CP(C)NNC1=C([N+](=O)[O-])N=C(F)C1C(C)(C)Br", "tautomer_b": "CP(C)NNc1c([N+](=O)[O-])[nH]c(F)c1C(C)(C)Br", "delta_h_a_to_b_kj_per_mol": -32, "delta_g_a_to_b_kj_per_mol": -32, "b_at_equilibrium": ">99"}
{"tautomer_a": "CP(C)NNC1=C(C(C)(C)Br)C(F)=NC1=[N+]([O-])O", "tautomer_b": "CP(C)NNc1c([N+](=O)[O-])[nH]c(F)c1C(C)(C)Br", "delta_h_a_to_b_kj_per_mol": -13, "delta_g_a_to_b_kj_per_mol": -14, "b_at_equilibrium": ">99"}
{"tautomer_a": "CP(C)NN=C1C([N+](=O)[O-])N=C(F)C1C(C)(C)Br", "tautomer_b": "CP(C)NNc1c([N+](=O)[O-])[nH]c(F)c1C(C)(C)Br", "delta_h_a_to_b_kj_per_mol": 16, "delta_g_a_to_b_kj_per_mol": 17, "b_at_equilibrium": "<1"}
{"tautomer_a": "CCN1CCC(C)C=C1O", "tautomer_b": "CCN1CCC(C)CC1=O", "delta_h_a_to_b_kj_per_mol": -102, "delta_g_a_to_b_kj_per_mol": -103, "b_at_equilibrium": ">99"}
{"tautomer_a": "CC(C)CNC(O)=CC1CC1", "tautomer_b": "CC(C)CNC(=O)CC1CC1", "delta_h_a_to_b_kj_per_mol": -99, "delta_g_a_to_b_kj_per_mol": -100, "b_at_equilibrium": ">99"}
{"tautomer_a": "CC(C)CN=C(O)CC1CC1", "tautomer_b": "CC(C)CNC(=O)CC1CC1", "delta_h_a_to_b_kj_per_mol": -61, "delta_g_a_to_b_kj_per_mol": -63, "b_at_equilibrium": ">99"}
{"tautomer_a": "C=CC(Br)(C(=O)C=O)C(C)(C)c1nc(C)n[nH]1", "tautomer_b": "C=CC(Br)(C(=O)C=O)C(C)(C)c1nnc(C)[nH]1", "delta_h_a_to_b_kj_per_mol": 19, "delta_g_a_to_b_kj_per_mol": 18, "b_at_equilibrium": "<1"}
{"tautomer_a": "C=CC(Br)(C(=O)C=O)C(C)(C)c1n[nH]c(C)n1", "tautomer_b": "C=CC(Br)(C(=O)C=O)C(C)(C)c1nnc(C)[nH]1", "delta_h_a_to_b_kj_per_mol": 19, "delta_g_a_to_b_kj_per_mol": 20, "b_at_equilibrium": "<1"}
{"tautomer_a": "C=CC(Br)(C(=O)C=O)C(C)(C)C1=NNC(=C)N1", "tautomer_b": "C=CC(Br)(C(=O)C=O)C(C)(C)c1nnc(C)[nH]1", "delta_h_a_to_b_kj_per_mol": -101, "delta_g_a_to_b_kj_per_mol": -102, "b_at_equilibrium": ">99"}
{"tautomer_a": "C=CC(Br)(C(=O)C=O)C(C)(C)C1=NC(=C)NN1", "tautomer_b": "C=CC(Br)(C(=O)C=O)C(C)(C)c1nnc(C)[nH]1", "delta_h_a_to_b_kj_per_mol": -130, "delta_g_a_to_b_kj_per_mol": -132, "b_at_equilibrium": ">99"}
{"tautomer_a": "C=C(O)NCCC(C)SC", "tautomer_b": "CSC(C)CCNC(C)=O", "delta_h_a_to_b_kj_per_mol": -104, "delta_g_a_to_b_kj_per_mol": -108, "b_at_equilibrium": ">99"}
{"tautomer_a": "CSC(C)CCN=C(C)O", "tautomer_b": "CSC(C)CCNC(C)=O", "delta_h_a_to_b_kj_per_mol": -52, "delta_g_a_to_b_kj_per_mol": -55, "b_at_equilibrium": ">99"}
{"tautomer_a": "[O-][N+](O)=C(CO)CO", "tautomer_b": "O=[N+]([O-])C(CO)CO", "delta_h_a_to_b_kj_per_mol": -56, "delta_g_a_to_b_kj_per_mol": -52, "b_at_equilibrium": ">99"}